Calculated heats of reaction (isolated molecules, 298.15 K, ±0.4 to 0.9 kcal/mol)

reaction	type	heat of reaction (kcal/mol)	Gibbs energy of reaction (kcal/mol)	log10 K
CC(=O)CS + [H][H] ⇌ CC(O)CS	hydrogenation of the C=O bond	-16.5	-6.9	5.0
CC(=O)CS + CN ⇌ CN=C(C)CS + O	imine formation with methylamine	-1.3	-0.3	0.2
CC(=O)CS + C ⇌ CC + O=CCS	exchange of groups with methane	9.9	9.3	-6.8
CC(=O)CS + O ⇌ CC(O)(O)CS	hydration of the carbonyl group	-8.7	3.9	-2.9
CC(=O)CS(C)(=O)=O + C#N ⇌ CC(O)(C#N)CS(C)(=O)=O	addition of hydrogen cyanide to the carbonyl group	-11.8	0.4	-0.3
CC(=O)CS(C)(=O)=O + C ⇌ CC(C)=O + CS(C)(=O)=O	exchange of groups with methane	1.6	-0.6	0.4
CC(=O)CS(C)(=O)=O + O ⇌ CC(O)(O)CS(C)(=O)=O	hydration of the carbonyl group	-8.8	3.7	-2.7
CC(=O)CS(C)(=O)=O + CN ⇌ CN=C(C)CS(C)(=O)=O + O	imine formation with methylamine	-2.0	-1.2	0.9
CC(=O)C[N+](=O)[O-] + O ⇌ CC(O)(O)C[N+](=O)[O-]	hydration of the carbonyl group	-9.4	3.1	-2.3
CC(=O)C[N+](=O)[O-] + C ⇌ CC=O + CC[N+](=O)[O-]	exchange of groups with methane	4.8	2.8	-2.0
CC(=O)C[N+](=O)[O-] + 3 [H][H] ⇌ CC(=O)CN + 2 O	reduction of the nitro group with hydrogen	-107.6	-104.8	76.8
CC(=O)C[N+](=O)[O-] + CN ⇌ CN=C(C)C[N+](=O)[O-] + O	imine formation with methylamine	-2.4	-1.4	1.0
CC(=O)Cc1ccncc1 + NO ⇌ CC(Cc1ccncc1)=NO + O	oxime formation	-11.7	-10.1	7.4
CC(=O)Cc1ccncc1 + [H][H] ⇌ CC(O)Cc1ccncc1	hydrogenation of the C=O bond	-15.6	-6.3	4.6
CC(=O)Cc1ccncc1 + CN ⇌ CN=C(C)Cc1ccncc1 + O	imine formation with methylamine	-1.1	-0.1	0.0
CC(=O)Cc1ccncc1 + O[N+](=O)[O-] ⇌ CC(=O)Cc1ccnc([N+](=O)[O-])c1 + O	nitration of the aromatic ring with nitric acid	-28.6	-27.0	19.8
CC(=O)NCC(=O)CC(=O)O ⇌ CC(=O)CNC(C)=O + O=C=O	loss of carbon dioxide	-10.4	-21.9	16.0
CC(=O)NCC(=O)CC(=O)O + O ⇌ CC(=O)NCC(O)(O)CC(=O)O	hydration of the carbonyl group	-10.1	2.7	-2.0
CC(=O)NCC(=O)CC(=O)O + O ⇌ CC(=O)O + NCC(=O)CC(=O)O	hydrolysis of the C(=O)-N bond	5.5	4.2	-3.1
CC(=O)NCC(=O)CC(=O)O + C#N ⇌ CC(=O)NCC(O)(C#N)CC(=O)O	addition of hydrogen cyanide to the carbonyl group	-14.9	-2.3	1.7
CC(=O)NCC(=O)CF + C#N ⇌ CC(=O)NCC(O)(C#N)CF	addition of hydrogen cyanide to the carbonyl group	-15.3	-2.7	2.0
CC(=O)NCC(=O)CF + ClCl ⇌ CC(=O)NCC(=O)C(F)Cl + Cl	chlorination of a saturated carbon	-27.4	-26.5	19.5
CC(=O)NCC(=O)CF + [H][H] ⇌ CC(=O)NCC(O)CF	hydrogenation of the C=O bond	-19.4	-9.2	6.8
CC(=O)NCC(=O)CF + CN ⇌ CN=C(CF)CNC(C)=O + O	imine formation with methylamine	-1.3	0.0	0.0
CC(=O)NCC(=O)CS + O ⇌ CC(=O)NCC(O)(O)CS	hydration of the carbonyl group	-9.7	2.8	-2.0
CC(=O)NCC(=O)CS + C#N ⇌ CC(=O)NCC(O)(C#N)CS	addition of hydrogen cyanide to the carbonyl group	-14.3	-1.8	1.3
CC(=O)NCC(=O)CS + ClCl ⇌ O=C(CS)CNC(=O)CCl + Cl	chlorination of a saturated carbon	-26.4	-25.2	18.5
CC(=O)NCC(=O)CS + CN ⇌ CN=C(CS)CNC(C)=O + O	imine formation with methylamine	-0.7	1.4	-1.0
CC(=O)NCC(=O)C[N+](=O)[O-] + CN ⇌ CN=C(CNC(C)=O)C[N+](=O)[O-] + O	imine formation with methylamine	-3.0	-1.8	1.3
CC(=O)NCC(=O)C[N+](=O)[O-] + C ⇌ CC(=O)NCC=O + CC[N+](=O)[O-]	exchange of groups with methane	5.2	2.1	-1.5
CC(=O)NCC(=O)C[N+](=O)[O-] + ClCl ⇌ CC(=O)NCC(=O)C(Cl)[N+](=O)[O-] + Cl	chlorination of a saturated carbon	-21.3	-20.5	15.1
CC(=O)NCC(=O)C[N+](=O)[O-] + [H][H] ⇌ CC(=O)NCC(O)C[N+](=O)[O-]	hydrogenation of the C=O bond	-21.4	-11.9	8.7
CC(=O)NCC(=O)Cc1ccccc1 + CO ⇌ COC(O)(CNC(C)=O)Cc1ccccc1	addition of methanol to the carbonyl group	-11.1	3.1	-2.3
CC(=O)NCC(=O)Cc1ccccc1 + ClCl ⇌ CC(=O)NCC(=O)Cc1ccc(Cl)cc1 + Cl	chlorination of the aromatic ring	-29.0	-28.4	20.8
CC(=O)NCC(=O)Cc1ccccc1 + NO ⇌ CC(=O)NCC(Cc1ccccc1)=NO + O	oxime formation	-11.3	-8.9	6.5
CC(=O)NCC(=O)Cc1ccccc1 + O[N+](=O)[O-] ⇌ CC(=O)NCC(=O)Cc1ccc([N+](=O)[O-])cc1 + O	nitration of the aromatic ring with nitric acid	-29.8	-28.2	20.7
CC(=O)OCC(=O)CBr + C#N ⇌ CC(=O)OCC(O)(C#N)CBr	addition of hydrogen cyanide to the carbonyl group	-12.9	-0.8	0.6
CC(=O)OCC(=O)CBr + C ⇌ CCOC(C)=O + O=CCBr	exchange of groups with methane	7.2	4.2	-3.1
CC(=O)OCC(=O)CBr + NO ⇌ CC(=O)OCC(CBr)=NO + O	oxime formation	-11.6	-9.9	7.2
CC(=O)OCC(=O)CBr + CO ⇌ COC(O)(CBr)COC(C)=O	addition of methanol to the carbonyl group	-13.5	0.5	-0.4
CC(=O)OCC(=O)CC(C)(C)C + ClCl ⇌ CC(=O)OC(Cl)C(=O)CC(C)(C)C + Cl	chlorination of a saturated carbon	-26.5	-25.9	19.0
CC(=O)OCC(=O)CC(C)(C)C + NO ⇌ CC(=O)OCC(CC(C)(C)C)=NO + O	oxime formation	-9.1	-7.9	5.8
CC(=O)OCC(=O)CC(C)(C)C + [H][H] ⇌ CC(=O)OCC(O)CC(C)(C)C	hydrogenation of the C=O bond	-14.4	-6.3	4.6
CC(=O)OCC(=O)CC(C)(C)C + O ⇌ CC(=O)OCC(O)(O)CC(C)(C)C	hydration of the carbonyl group	-2.7	9.4	-6.9
CC(=O)OCC(=O)CC(C)C + O ⇌ CC(=O)O + CC(C)CC(=O)CO	hydrolysis of the C(=O)-O bond	0.9	-0.7	0.5
CC(=O)OCC(=O)CC(C)C + O ⇌ CC(=O)OCC(O)(O)CC(C)C	hydration of the carbonyl group	-5.5	6.8	-5.0
CC(=O)OCC(=O)CC(C)C + [H][H] ⇌ CC(=O)OCC(O)CC(C)C	hydrogenation of the C=O bond	-15.7	-6.6	4.8
CC(=O)OCC(=O)CC(C)C + C ⇌ CC + CC(C)CC(=O)COC=O	exchange of groups with methane	10.5	10.1	-7.4